# Enthalpies of isomers, computed (gas phase, 298.15 K)

## C11H12O2 (±0.6 kcal/mol)

isomer	enthalpy above the lowest of these (kcal/mol)
CC#C/C=C/C=C/C=C/C(=O)OC	17.6
COC(=C=O)CCc1ccccc1	0.0

## C17H23FN4OS (±0.3 kcal/mol)

isomer	enthalpy above the lowest of these (kcal/mol)
C[C@@H](O[C@@H]1C[C@@H]2c3n[nH]nc3C[C@H]21)/C(F)=C/S[C@H]1C[C@@H]2CCN[C@H]21	46.9
C[C@@H](O[C@@H]1C[C@@H]2c3n[nH]nc3C[C@@H]21)/C(F)=C\S[C@@H]1C[C@@H]2CCN[C@@H]21	0.0

## C5H10O5S2 (±0.2 kcal/mol)

isomer	enthalpy above the lowest of these (kcal/mol)
CS(=O)(=O)/C=C\OCS(C)(=O)=O	0.5
CS(=O)(=O)/C=C/OCS(C)(=O)=O	0.0

## C12H23NO2S (±0.7 kcal/mol)

isomer	enthalpy above the lowest of these (kcal/mol)
CS(=O)(=O)[C@@H]1CCCCC[C@H]2NCCC[C@H]12	8.5
CC(C)(C)[C@@H]1C[C@@H]2C[C@@H](S(C)(=O)=O)N[C@@H]2C1	0.0

## C15H24O4 (±0.3 kcal/mol)

isomer	enthalpy above the lowest of these (kcal/mol)
C=C[C@@]1(C(=O)OC)CC[C@H]2CCCCO[C@H]2COC1	1.2
C=C[C@@]1(C(=O)OC)CC[C@@H]2CCCCO[C@@H]2COC1	1.0
C=C[C@@]1(C(=O)OC)CC[C@@H]2CCCCO[C@H]2COC1	0.3
C=C[C@@]1(C(=O)OC)CC[C@H]2CCCCO[C@@H]2COC1	0.0

## C13H13NO (±0.2 kcal/mol)

isomer	enthalpy above the lowest of these (kcal/mol)
N#Cc1ccc(CO/C=C\C2CC2)cc1	0.2
N#Cc1ccc(CO/C=C/C2CC2)cc1	0.0